# Computed reaction enthalpies from bond strengths (isolated molecules, 298.15 K, bond dissociation enthalpies in kJ/mol, from a machine-learned potential, ±2 kJ/mol)

CCc1nc(F)co1 + Cl → CCCl + Fc1cocn1: ΔH 50.2 kJ/mol
  broken: C-C in CCc1nc(F)co1 474.1, Cl-H in Cl 431.1
  formed: C-Cl in CCCl 354.2, C-H in Fc1cocn1 500.8

CCc1nc(N)co1 + ClCl → Nc1coc(CCl)n1 + CCl: ΔH -71.9 kJ/mol
  broken: C-C in CCc1nc(N)co1 317.5, Cl-Cl in ClCl 242.0
  formed: C-Cl in Nc1coc(CCl)n1 281.7, C-Cl in CCl 349.7

CCc1nc(S)co1 + Cl → CCc1nc(S)c(Cl)o1 + [H][H]: ΔH 78.1 kJ/mol
  broken: C-H in CCc1nc(S)co1 510.4, Cl-H in Cl 431.1
  formed: C-Cl in CCc1nc(S)c(Cl)o1 428.0, H-H in [H][H] 435.4